Conformers (calculated, isolated molecules, atoms numbered as in the SMILES, hydrogens last, from a machine-learned potential, ±0.4 kJ/mol)

O=C(NC1CCC1)N[C@H]1CO1:

{"conformer": "1", "shape": "O1-C2-N3-C4 -8°; C2-N3-C4-C5 171°; O1-C2-N8-C9 -155°; C2-N8-C9-C10 -151°; hydrogen bond N3-H···O11 2.29 Å", "relative_energy_kj_per_mol": 0.00}
{"conformer": "2", "shape": "O1-C2-N3-C4 -8°; C2-N3-C4-C5 80°; O1-C2-N8-C9 -156°; C2-N8-C9-C10 -150°", "relative_energy_kj_per_mol": 3.43}
{"conformer": "3", "shape": "O1-C2-N3-C4 -5°; C2-N3-C4-C5 -52°; O1-C2-N8-C9 -154°; C2-N8-C9-C10 -150°; hydrogen bond N3-H···O11 2.26 Å", "relative_energy_kj_per_mol": 3.71}
{"conformer": "4", "shape": "O1-C2-N3-C4 1°; C2-N3-C4-C5 109°; O1-C2-N8-C9 -17°; C2-N8-C9-C10 -175°", "relative_energy_kj_per_mol": 4.05}
{"conformer": "5", "shape": "O1-C2-N3-C4 176°; C2-N3-C4-C5 -179°; O1-C2-N8-C9 -13°; C2-N8-C9-C10 -176°", "relative_energy_kj_per_mol": 6.19}

O=C(N[C@H]1CO1)NC(F)(F)F:

{"conformer": "1", "shape": "O1-C2-N3-C4 -7°; C2-N3-C4-C5 -176°; O1-C2-N7-C8 -153°; C2-N7-C8-F9 -66°", "relative_energy_kj_per_mol": 0.00}
{"conformer": "2", "shape": "O1-C2-N3-C4 -158°; C2-N3-C4-C5 -143°; O1-C2-N7-C8 -7°; C2-N7-C8-F9 -58°; hydrogen bond N7-H···O6 2.17 Å", "relative_energy_kj_per_mol": 4.58}
{"conformer": "3", "shape": "O1-C2-N3-C4 -13°; C2-N3-C4-C5 179°; O1-C2-N7-C8 9°; C2-N7-C8-F9 -65°", "relative_energy_kj_per_mol": 10.40}
{"conformer": "4", "shape": "O1-C2-N3-C4 162°; C2-N3-C4-C5 88°; O1-C2-N7-C8 10°; C2-N7-C8-F9 -65°", "relative_energy_kj_per_mol": 17.51}
{"conformer": "5", "shape": "O1-C2-N3-C4 149°; C2-N3-C4-C5 -138°; O1-C2-N7-C8 146°; C2-N7-C8-F9 -23°", "relative_energy_kj_per_mol": 23.70}

O=C(N[C@H]1CO1)N[N+](=O)[O-]:

{"conformer": "1", "shape": "O1-C2-N3-C4 -5°; C2-N3-C4-C5 179°; O1-C2-N7-N8 -164°; C2-N7-N8-O9 161°; hydrogen bond N3-H···O10 1.93 Å", "relative_energy_kj_per_mol": 0.00}
{"conformer": "2", "shape": "O1-C2-N3-C4 161°; C2-N3-C4-C5 150°; O1-C2-N7-N8 120°; C2-N7-N8-O9 32°", "relative_energy_kj_per_mol": 24.50}
{"conformer": "3", "shape": "O1-C2-N3-C4 -163°; C2-N3-C4-C5 46°; O1-C2-N7-N8 -124°; C2-N7-N8-O9 153°", "relative_energy_kj_per_mol": 25.29}
{"conformer": "4", "shape": "O1-C2-N3-C4 -171°; C2-N3-C4-C5 -142°; O1-C2-N7-N8 0°; C2-N7-N8-O9 48°; hydrogen bond N7-H···O6 2.29 Å", "relative_energy_kj_per_mol": 25.70}

O=C(NCCO)NOc1ccccc1:

{"conformer": "1", "shape": "O1-C2-N3-C4 7°; C2-N3-C4-C5 -68°; N3-C4-C5-O6 85°; C4-C5-O6-H20 -44°; O1-C2-N7-O8 -159°; hydrogen bond O6-H···O1 1.88 Å", "relative_energy_kj_per_mol": 0.00}
{"conformer": "2", "shape": "O1-C2-N3-C4 6°; C2-N3-C4-C5 -67°; N3-C4-C5-O6 86°; C4-C5-O6-H20 -46°; O1-C2-N7-O8 -158°; hydrogen bond O6-H···O1 1.87 Å", "relative_energy_kj_per_mol": 0.03}
{"conformer": "3", "shape": "O1-C2-N3-C4 3°; C2-N3-C4-C5 -85°; N3-C4-C5-O6 -62°; C4-C5-O6-H20 65°; O1-C2-N7-O8 -160°", "relative_energy_kj_per_mol": 3.87}
{"conformer": "4", "shape": "O1-C2-N3-C4 0°; C2-N3-C4-C5 -81°; N3-C4-C5-O6 -61°; C4-C5-O6-H20 73°; O1-C2-N7-O8 159°", "relative_energy_kj_per_mol": 5.02}
{"conformer": "5", "shape": "O1-C2-N3-C4 -12°; C2-N3-C4-C5 -87°; N3-C4-C5-O6 -61°; C4-C5-O6-H20 -76°; O1-C2-N7-O8 -157°", "relative_energy_kj_per_mol": 8.59}

O=C(NCCO)N[N+](=O)[O-]:

{"conformer": "1", "shape": "O1-C2-N3-C4 6°; C2-N3-C4-C5 -66°; N3-C4-C5-O6 87°; C4-C5-O6-H16 -48°; O1-C2-N7-N8 -162°; hydrogen bond N3-H···O9 1.93 Å; hydrogen bond O6-H···O1 1.91 Å", "relative_energy_kj_per_mol": 0.00}
{"conformer": "2", "shape": "O1-C2-N3-C4 -3°; C2-N3-C4-C5 -114°; N3-C4-C5-O6 -61°; C4-C5-O6-H16 171°; O1-C2-N7-N8 -164°; hydrogen bond N3-H···O10 1.96 Å", "relative_energy_kj_per_mol": 1.70}
{"conformer": "3", "shape": "O1-C2-N3-C4 3°; C2-N3-C4-C5 -84°; N3-C4-C5-O6 -62°; C4-C5-O6-H16 74°; O1-C2-N7-N8 -162°; hydrogen bond N3-H···O10 1.94 Å", "relative_energy_kj_per_mol": 2.83}
{"conformer": "4", "shape": "O1-C2-N3-C4 -4°; C2-N3-C4-C5 152°; N3-C4-C5-O6 54°; C4-C5-O6-H16 74°; O1-C2-N7-N8 160°; hydrogen bond N3-H···O9 1.96 Å", "relative_energy_kj_per_mol": 4.03}
{"conformer": "5", "shape": "O1-C2-N3-C4 -7°; C2-N3-C4-C5 -86°; N3-C4-C5-O6 -59°; C4-C5-O6-H16 -77°; O1-C2-N7-N8 179°; hydrogen bond N3-H···O9 1.94 Å", "relative_energy_kj_per_mol": 5.66}

O=C(NCCO)Nc1ccc(C(F)(F)F)cc1:

{"conformer": "1", "shape": "O1-C2-N3-C4 -152°; C2-N3-C4-C5 -100°; N3-C4-C5-O6 72°; C4-C5-O6-H23 -162°; O1-C2-N7-C8 2°; hydrogen bond N7-H···O6 1.93 Å", "relative_energy_kj_per_mol": 0.00}
{"conformer": "2", "shape": "O1-C2-N3-C4 2°; C2-N3-C4-C5 -72°; N3-C4-C5-O6 82°; C4-C5-O6-H23 -35°; O1-C2-N7-C8 6°; hydrogen bond O6-H···O1 1.88 Å", "relative_energy_kj_per_mol": 2.97}
{"conformer": "3", "shape": "O1-C2-N3-C4 -11°; C2-N3-C4-C5 172°; N3-C4-C5-O6 58°; C4-C5-O6-H23 -178°; O1-C2-N7-C8 2°", "relative_energy_kj_per_mol": 3.19}
{"conformer": "4", "shape": "O1-C2-N3-C4 9°; C2-N3-C4-C5 -179°; N3-C4-C5-O6 -56°; C4-C5-O6-H23 -73°; O1-C2-N7-C8 -1°", "relative_energy_kj_per_mol": 4.17}
{"conformer": "5", "shape": "O1-C2-N3-C4 12°; C2-N3-C4-C5 83°; N3-C4-C5-O6 58°; C4-C5-O6-H23 80°; O1-C2-N7-C8 -1°", "relative_energy_kj_per_mol": 4.88}